# Heats of reaction, calculated (isolated molecules, 298.15 K, ±2 to 4 kJ/mol)

reaction: reaction enthalpy (kJ/mol)
C=C(C)NC(Cl)C(=O)O + O = CC(C)(O)NC(Cl)C(=O)O: -43.6
C=C(C)NC(Cl)C(=O)O + C=CC=C = CC1(NC(Cl)C(=O)O)CC=CCC1: -139.4
C=C(C)NC(Cl)C(=O)O + CN = C=C(C)NC(Cl)C(=O)NC + O: -41.3
C=C(C)NC(Cl)C(=O)O + Br = CC(C)(Br)NC(Cl)C(=O)O: -62.4
C=CC(NC(F)F)C(=O)O + Cl = CC(Cl)C(NC(F)F)C(=O)O: -63.1
C=CC(NC(F)F)C(=O)O + CN = C=CC(NC(F)F)C(=O)NC + O: -40.6
C=CC(NC(F)F)C(=O)O + O = O=C(O)C(CCO)NC(F)F: -48.2
C=CC(NC(F)F)C(=O)O + [H][H] = CCC(NC(F)F)C(=O)O: -134.9
C=CC(NS(C)=O)C(=O)O + CO = C=CC(NS(C)=O)C(=O)OC + O: -19.0
C=CC(NS(C)=O)C(=O)O + O = CC(O)C(NS(C)=O)C(=O)O: -61.0
C=CC(NS(C)=O)C(=O)O + Cl = CS(=O)NC(CCCl)C(=O)O: -73.3
C=CC(NS(C)=O)C(=O)O = C=CCNS(C)=O + O=C=O: -22.3
C=CCC(N)C(=O)O + CN = C=CCC(N)C(=O)NC + O: -36.3
C=CCC(N)C(=O)O = C=CCCN + O=C=O: -16.4
C=CCC(N)C(=O)O + C = C=CCCN + CC(=O)O: 21.7
C=CCC(N)C(=O)O + Br = CC(Br)CC(N)C(=O)O: -80.8
C=CCC(Nc1ccncc1)C(=O)O + O[N+](=O)[O-] = C=CCC(Nc1ccnc([N+](=O)[O-])c1)C(=O)O + O: -121.9
C=CCC(Nc1ccncc1)C(=O)O + ClCl = C=CCC(Cl)(Nc1ccncc1)C(=O)O + Cl: -116.5
C=CCC(Nc1ccncc1)C(=O)O + Cl = CC(Cl)CC(Nc1ccncc1)C(=O)O: -71.4
C=CCC(Nc1ccncc1)C(=O)O + O = CC(O)CC(Nc1ccncc1)C(=O)O: -45.6
C=CCNC(C#CC)C(=O)O + Cl = CC#CC(NCCCCl)C(=O)O: -61.7
C=CCNC(C#CC)C(=O)O + Cl = CC#CC(NCC(C)Cl)C(=O)O: -72.6
C=CCNC(C#CC)C(=O)O = C=CCNCC#CC + O=C=O: -32.6
C=CCNC(C#CC)C(=O)O + [H][H] = CC#CC(NCCC)C(=O)O: -128.5
C=CCNC(C(=O)O)[N+](=O)[O-] + C = C=CCNC(C)[N+](=O)[O-] + O=CO: 2.0
C=CCNC(C(=O)O)[N+](=O)[O-] + C = C=CCNC[N+](=O)[O-] + CC(=O)O: -9.1
C=CCNC(C(=O)O)[N+](=O)[O-] + C=CC=C = O=C(O)C(NCC1CC=CCC1)[N+](=O)[O-]: -161.4
C=CCNC(C(=O)O)[N+](=O)[O-] = C=CCNC[N+](=O)[O-] + O=C=O: -47.1
C=CCNC(NC(C)=O)C(=O)O + C = C=CC + CNC(NC(C)=O)C(=O)O: 14.6
C=CCNC(NC(C)=O)C(=O)O + C=CC=C = CC(=O)NC(NCC1CC=CCC1)C(=O)O: -166.8
C=CCNC(NC(C)=O)C(=O)O + Br = CC(=O)NC(NCC(C)Br)C(=O)O: -83.1
C=CCNC(NC(C)=O)C(=O)O + Cl = CC(=O)NC(NCCCCl)C(=O)O: -54.3
C=CNC(C(=O)O)C(=O)OC + BrBr = COC(=O)C(NC(Br)CBr)C(=O)O: -112.1
C=CNC(C(=O)O)C(=O)OC + Br = COC(=O)C(NCCBr)C(=O)O: -49.0
C=CNC(C(=O)O)C(=O)OC + O = COC(=O)C(NCCO)C(=O)O: -15.2
C=CNC(C(=O)O)C(=O)OC = C=CNCC(=O)OC + O=C=O: -40.3
C=CNC(C(=O)O)c1ccc(C(F)(F)F)cc1 + ClCl = C=CNC(C(=O)O)c1ccc(C(F)(F)F)c(Cl)c1 + Cl: -109.3
C=CNC(C(=O)O)c1ccc(C(F)(F)F)cc1 + O = O=C(O)C(NCCO)c1ccc(C(F)(F)F)cc1: -14.2
C=CNC(C(=O)O)c1ccc(C(F)(F)F)cc1 + [H][H] = CCNC(C(=O)O)c1ccc(C(F)(F)F)cc1: -99.5
C=CNC(C(=O)O)c1ccc(C(F)(F)F)cc1 + O[N+](=O)[O-] = C=CNC(C(=O)O)c1ccc(C(F)(F)F)cc1[N+](=O)[O-] + O: -105.6
C=CNC(O)C(=O)O + [H][H] = CCNC(O)C(=O)O: -115.0
C=CNC(O)C(=O)O + ClCl = C=CNC(O)(Cl)C(=O)O + Cl: -131.4
C=CNC(O)C(=O)O + Br = CC(Br)NC(O)C(=O)O: -75.7
C=CNC(O)C(=O)O + Br = O=C(O)C(O)NCCBr: -54.0
C=CNC(S)C(=O)O = C=CNCS + O=C=O: -32.8
C=CNC(S)C(=O)O + C=CC=C = O=C(O)C(S)NC1CC=CCC1: -145.5
C=CNC(S)C(=O)O + Cl = O=C(O)C(S)NCCCl: -33.0
C=CNC(S)C(=O)O + C = C=CNCS + CC(=O)O: 5.3